## Calculated enthalpies of isomers (isolated molecules, 298.15 K)

### C6H9NO4 (±0.9 kJ/mol)

isomer	ΔH relative to the lowest isomer listed (kJ/mol)
CC(=O)NC/C(O)=C/C(=O)O	0
CC(=O)NC/C(O)=C\C(=O)O	8

### C13H15FO2 (±1.1 kJ/mol)

isomer	ΔH relative to the lowest isomer listed (kJ/mol)
CC(C)C(=O)/C=C\[C@H](O)c1ccc(F)cc1	0
CC(C)C(=O)/C=C/[C@H](O)c1ccc(F)cc1	0

### C6H10FN (±0.8 kJ/mol)

isomer	ΔH relative to the lowest isomer listed (kJ/mol)
FC/C=N/CC1CC1	0
FC/C=N\CC1CC1	13

### C8H16NO3P (±2 kJ/mol)

isomer	ΔH relative to the lowest isomer listed (kJ/mol)
CN(CCC(=O)O)C(=O)CP(C)C	0
COC(=O)CN(C)C(=O)CP(C)C	49
CP(C)[C@]1(O)OCCC[C@H]1/C=N\O	254

### C8H16N2O2 (±0.9 kJ/mol)

isomer	ΔH relative to the lowest isomer listed (kJ/mol)
CC(=O)N[C@H]1CCC[C@@H](CN)O1	0
CC(=O)N[C@H]1CCC[C@H](CN)O1	8

### C11H16BFN4O5S2 (±1.4 kJ/mol)

isomer	ΔH relative to the lowest isomer listed (kJ/mol)
C=C(B(O)O)c1nc(S(=O)(=O)[C@]2(O)C[C@]3(F)CCSC[C@@H]3N2)n[nH]1	0
C=C(B(O)O)c1nc(S(=O)(=O)[C@]2(O)C[C@]3(F)CCSC[C@H]3N2)n[nH]1	7
C=C(B(O)O)c1nc(S(=O)(=O)[C@]2(O)C[C@@]3(F)CCSC[C@@H]3N2)n[nH]1	11
C=C(B(O)O)c1nc(S(=O)(=O)[C@]2(O)C[C@@]3(F)CCSC[C@H]3N2)n[nH]1	21

### C6H14N2S2 (±1.9 kJ/mol)

isomer	ΔH relative to the lowest isomer listed (kJ/mol)
CSNC(=S)NC(C)(C)C	0
CSN1CCN(SC)CC1	130

### C3H4F3NO (±1.5 kJ/mol)

isomer	ΔH relative to the lowest isomer listed (kJ/mol)
N=C(O)CC(F)(F)F	0
C/[N+]([O-])=C/C(F)(F)F	241